**Conformers (computed, gas phase, atoms numbered as in the SMILES, hydrogens last, ±0.004 eV)**

CP(C)CC(=O)c1cnncn1

conformer: shape, relative energy (eV)
1: C1-P2-C4-C5 57°; P2-C4-C5-O6 -83°; C4-C5-C7-C8 -174°, 0.000
2: C1-P2-C4-C5 179°; P2-C4-C5-O6 -94°; C4-C5-C7-C8 -172°, 0.031
3: C1-P2-C4-C5 -72°; P2-C4-C5-O6 -82°; C4-C5-C7-C8 -170°, 0.086
4: C1-P2-C4-C5 -75°; P2-C4-C5-O6 13°; C4-C5-C7-C8 -179°, 0.109
5: C1-P2-C4-C5 52°; P2-C4-C5-O6 0°; C4-C5-C7-C8 179°, 0.160

CP(C)CC(=O)c1nnsc1C(C)(C)C

1: C1-P2-C4-C5 56°; P2-C4-C5-O6 -85°; C4-C5-C7-N8 12°; S10-C11-C12-C13 -3°, 0.000
2: C1-P2-C4-C5 -57°; P2-C4-C5-O6 85°; C4-C5-C7-N8 -10°; S10-C11-C12-C13 -117°, 0.001
3: C1-P2-C4-C5 77°; P2-C4-C5-O6 -97°; C4-C5-C7-N8 19°; S10-C11-C12-C13 -6°, 0.044
4: C1-P2-C4-C5 -179°; P2-C4-C5-O6 -94°; C4-C5-C7-N8 19°; S10-C11-C12-C13 -125°, 0.044

CP(C)CC(=O)c1snc(NC[C@H]2CO2)c1O

1: C1-P2-C4-C5 60°; P2-C4-C5-O6 -79°; C4-C5-C7-S8 4°; N9-C10-N11-C12 -16°; C10-N11-C12-C13 -73°; hydrogen bond O17-H···O6 1.83 Å, 0.000
2: C1-P2-C4-C5 -75°; P2-C4-C5-O6 91°; C4-C5-C7-S8 -2°; N9-C10-N11-C12 16°; C10-N11-C12-C13 -170°; hydrogen bond O17-H···O6 1.83 Å, 0.067
3: C1-P2-C4-C5 -173°; P2-C4-C5-O6 -74°; C4-C5-C7-S8 4°; N9-C10-N11-C12 -15°; C10-N11-C12-C13 173°; hydrogen bond O17-H···O6 1.82 Å, 0.073
4: C1-P2-C4-C5 -173°; P2-C4-C5-O6 -73°; C4-C5-C7-S8 3°; N9-C10-N11-C12 -14°; C10-N11-C12-C13 -74°; hydrogen bond O17-H···O6 1.82 Å, 0.080
5: C1-P2-C4-C5 176°; P2-C4-C5-O6 -18°; C4-C5-C7-S8 -2°; N9-C10-N11-C12 -15°; C10-N11-C12-C13 -74°; hydrogen bond O17-H···O6 1.85 Å, 0.110

CP(C)CC(=O)n1cc(OCc2cnsc2)cc1C(C)(C)CN

1: C1-P2-C4-C5 -52°; P2-C4-C5-O6 -87°; C4-C5-N7-C8 12°; C8-C9-O10-C11 -4°; C9-O10-C11-C12 -71°, 0.000
2: C1-P2-C4-C5 -46°; P2-C4-C5-O6 108°; C4-C5-N7-C8 -7°; C8-C9-O10-C11 1°; C9-O10-C11-C12 180°, 0.030
3: C1-P2-C4-C5 157°; P2-C4-C5-O6 -98°; C4-C5-N7-C8 -7°; C8-C9-O10-C11 -1°; C9-O10-C11-C12 179°, 0.069
4: C1-P2-C4-C5 -176°; P2-C4-C5-O6 13°; C4-C5-N7-C8 -9°; C8-C9-O10-C11 1°; C9-O10-C11-C12 180°, 0.101
5: C1-P2-C4-C5 -159°; P2-C4-C5-O6 99°; C4-C5-N7-C8 -2°; C8-C9-O10-C11 -174°; C9-O10-C11-C12 176°, 0.129

CP(C)CC(=O)n1nnnc1C(=O)c1nc(S(N)(=O)=O)n[nH]1

1: C1-P2-C4-C5 54°; P2-C4-C5-O6 -84°; C4-C5-N7-N8 11°; N10-C11-C12-O13 65°; C11-C12-C14-N15 5°, 0.000
2: C1-P2-C4-C5 -179°; P2-C4-C5-O6 92°; C4-C5-N7-N8 -16°; N10-C11-C12-O13 -62°; C11-C12-C14-N15 0°, 0.121
3: C1-P2-C4-C5 -41°; P2-C4-C5-O6 -79°; C4-C5-N7-N8 -6°; N10-C11-C12-O13 -65°; C11-C12-C14-N15 -4°, 0.129
4: C1-P2-C4-C5 75°; P2-C4-C5-O6 -30°; C4-C5-N7-N8 -30°; N10-C11-C12-O13 -52°; C11-C12-C14-N15 -3°, 0.174
5: C1-P2-C4-C5 70°; P2-C4-C5-O6 92°; C4-C5-N7-N8 -23°; N10-C11-C12-O13 -53°; C11-C12-C14-N15 1°, 0.178

CP(C)C[C@H](C(N)=O)c1ncnnc1O

1: C1-P2-C4-C5 176°; P2-C4-C5-C6 -171°; C4-C5-C6-N7 -78°; C5-C6-N7-H25 -12°; C4-C5-C9-N10 68°; hydrogen bond N7-H···N10 2.09 Å, 0.000
2: C1-P2-C4-C5 93°; P2-C4-C5-C6 -62°; C4-C5-C6-N7 110°; C5-C6-N7-H25 -177°; C4-C5-C9-N10 -112°; hydrogen bond O15-H···O8 1.66 Å, 0.002
3: C1-P2-C4-C5 81°; P2-C4-C5-C6 -172°; C4-C5-C6-N7 164°; C5-C6-N7-H25 2°; C4-C5-C9-N10 33°, 0.052
4: C1-P2-C4-C5 -66°; P2-C4-C5-C6 -62°; C4-C5-C6-N7 -9°; C5-C6-N7-H25 22°; C4-C5-C9-N10 18°; hydrogen bond O15-H···O8 1.69 Å, 0.056
5: C1-P2-C4-C5 -85°; P2-C4-C5-C6 -165°; C4-C5-C6-N7 -80°; C5-C6-N7-H25 -6°; C4-C5-C9-N10 60°; hydrogen bond N7-H···N10 2.13 Å, 0.063